Calculated enthalpies of homolysis (isolated molecules, 298.15 K, some bonds left out, ±0.4 kcal/mol)

CCC=CCSC:

bond: radicals formed, enthalpy of homolysis (kcal/mol)
C-H: CCC=[C]CSC + [H], 109.8
C-H: CC[C]=CCSC + [H], 108.5
C-H: [CH2]CC=CCSC + [H], 101.6
C-C: [CH2]C + [CH]=CCSC, 100.8
C-C: [CH]=CCC + [CH2]SC, 94.8
C-H: [CH2]SCC=CCC + [H], 93.9
C-H: C[CH]C=CCSC + [H], 84.7
C-H: CCC=C[CH]SC + [H], 82.9
C-C: [CH3] + [CH2]C=CCSC, 74.9
C-S: CCC=CC[S] + [CH3], 74.8
C-S: [CH2]C=CCC + C[S], 59.5

CCc1nc(C)c[nH]1:

C-H: CCc1nc(C)[c][nH]1 + [H], 120.1
C-C: CCc1n[c]c[nH]1 + [CH3], 109.3
C-C: [CH2]C + Cc1c[nH][c]n1, 108.2
C-H: [CH2]Cc1nc(C)c[nH]1 + [H], 101.2
C-H: [CH2]c1c[nH]c(CC)n1 + [H], 90.5
C-H: C[CH]c1nc(C)c[nH]1 + [H], 86.4
C-C: [CH3] + [CH2]c1nc(C)c[nH]1, 77.1

CC#C[SiH2]CCO:

C-Si: [C]#CC + OCC[SiH2], 130.8
C-C: [CH3] + [C]#C[SiH2]CCO, 125.7
O-H: CC#C[SiH2]CC[O] + [H], 106.3
C-H: CC#C[SiH2][CH]CO + [H], 99.1
C-H: CC#C[SiH2]C[CH]O + [H], 93.3
C-O: [CH2]C[SiH2]C#CC + [OH], 92.7
Si-H: CC#C[SiH]CCO + [H], 91.7
C-H: [CH2]C#C[SiH2]CCO + [H], 91.0
C-Si: CC#C[SiH2] + [CH2]CO, 87.3
C-C: [CH2][SiH2]C#CC + [CH2]O, 85.0

FC1CC1OC(F)(F)F:

C-F: F[C](F)OC1CC1F + [F], 128.3
C-F: [F] + FC(F)(F)OC1[CH]C1, 118.3
C-H: FC1[CH]C1OC(F)(F)F + [H], 110.4
C-H: F[C]1CC1OC(F)(F)F + [H], 108.7
C-H: FC1C[C]1OC(F)(F)F + [H], 107.5
C-O: FC1[CH]C1 + [O]C(F)(F)F, 104.5
C-O: [O]C1CC1F + F[C](F)F, 91.0

CC(=NO)C(N)=O:

N-H: CC(=NO)C([NH])=O + [H], 115.5
C-C: [CH3] + NC(=O)[C]=NO, 102.9
C-N: CC([C]=O)=NO + [NH2], 102.2
C-C: C[C]=NO + N[C]=O, 94.6
C-H: [CH2]C(=NO)C(N)=O + [H], 89.6
O-H: CC(=N[O])C(N)=O + [H], 85.1
N-O: CC(=[N])C(N)=O + [OH], 62.9

COC(=O)C=S:

C-H: [CH2]OC(=O)C=S + [H], 99.1
C-H: COC(=O)[C]=S + [H], 89.3
C-C: CO[C]=O + [CH]=S, 82.3
C-O: C[O] + O=[C]C=S, 77.0

CC(C)CC(C)CCN:

C-H: [CH2]C(C)CC(C)CCN + [H], 101.8
C-H: [CH2]C(CCN)CC(C)C + [H], 101.1
C-H: CC(C)CC(C)[CH]CN + [H], 99.4
N-H: CC(C)CC(C)CC[NH] + [H], 99.1
C-H: CC(C)[CH]C(C)CCN + [H], 98.2
C-H: C[C](C)CC(C)CCN + [H], 96.2
C-H: C[C](CCN)CC(C)C + [H], 95.8
C-H: CC(C)CC(C)C[CH]N + [H], 91.9
C-C: [CH3] + C[CH]CC(C)CCN, 87.6
C-C: CC(C)C[CH]CCN + [CH3], 87.2
C-C: C[CH]C + [CH2]C(C)CCN, 87.0
C-C: C[CH]CC(C)C + [CH2]CN, 86.6
C-C: [CH2]C(C)C + C[CH]CCN, 86.4
C-N: [CH2]CC(C)CC(C)C + [NH2], 84.7
C-C: [CH2]C(C)CC(C)C + [CH2]N, 81.5